Calculated geometry (isolated molecules, Å, at the energy minimum)

CS/C=N/C(=O)CS, C4H7NOS2

Rotational constants (GHz): 2.391, 0.720, 0.612

15
C4H7NOS2
H -0.7647 -0.1621 2.1893
H 0.9721 -2.3099 0.2959
C 1.3132 -2.2808 -0.7344
O -0.9379 2.2379 -1.0181
S -0.0753 -1.9776 -1.8335
H 1.7260 -3.2432 -1.0239
H -0.7214 3.0067 1.3711
C -0.5548 -0.4131 -1.3119
H 0.6637 1.9152 1.6133
C -0.3724 1.9818 1.2899
H -1.3881 0.0025 -1.8802
S -1.4210 0.9864 2.3863
H 2.0557 -1.4978 -0.8525
N 0.0023 0.2213 -0.3501
C -0.4975 1.5326 -0.1412

CS/C=N/C(=O)C[S@](C)=O, C5H9NO2S2

Rotational constants (GHz): 2.080, 0.496, 0.462

19
C5H9NO2S2
H -2.1287 0.0197 -3.2075
O 1.7992 0.3227 -0.7720
C 2.3897 0.2151 2.3062
C 0.4103 1.3839 0.8520
H 2.7180 -0.1474 1.3349
C 0.6780 0.5382 -0.3702
H 2.6503 -0.4862 3.0948
H 0.0549 -1.9038 -0.5825
H 1.1196 2.2050 0.9304
S 0.6005 0.3273 2.3317
O 0.0886 -1.0146 1.9583
H -3.6525 -0.8961 -3.0739
C -0.6270 -1.2033 -1.0620
H -0.6134 1.7474 0.8672
H -3.0957 0.1250 -1.7222
C -2.7853 -0.5243 -2.5354
H 2.8109 1.1958 2.5224
S -1.9395 -1.9663 -1.8791
N -0.4781 0.0619 -0.9929

CS/C=N\C(=O)C[S@](C)=O, C5H9NO2S2

Rotational constants (GHz): 1.537, 0.692, 0.613

19
C5H9NO2S2
S -1.4171 0.5573 -1.3435
N -0.4060 -1.7755 -0.3893
H 0.5860 1.0903 3.1877
H -1.4822 1.9856 -3.2195
H 1.3329 2.2257 2.0311
O -1.5168 -0.6940 1.3209
S 1.8565 0.0201 1.4748
H -1.2867 0.3063 -3.7390
H 0.1102 1.2122 -3.0885
C -0.9617 1.0534 -3.0188
C -0.7567 -1.0542 -1.3821
O 1.9623 0.2633 0.0182
C 0.7270 -1.3979 1.7229
H 0.4891 -1.4320 2.7843
H -0.1454 1.3300 1.5687
H -0.6483 -1.4742 -2.3790
C 0.7813 1.2949 2.1365
H 1.2963 -2.2718 1.4176
C -0.5207 -1.2396 0.8970

CS/C=N/C(=O)Cc1ccc(C(F)(F)F)cc1, C11H10F3NOS

Rotational constants (GHz): 0.648, 0.207, 0.176

27
C11H10F3NOS
S -0.2356 -3.7061 -1.6113
C -0.1877 2.5836 -0.5641
C 0.9870 1.8704 -0.3587
H -2.2138 0.8867 1.5580
C 1.0128 -2.5425 -1.4177
H 1.8831 2.1468 -0.8984
O 3.3121 -1.1683 -1.1293
C 2.2904 0.0022 0.6997
H -0.2104 3.4094 -1.2598
C 2.3895 -1.0804 -0.3538
C -1.3158 1.1606 1.0232
F -2.6424 3.6335 -1.2359
H -0.0645 -4.1749 0.7345
C 1.0235 0.7996 0.5322
C -2.6037 3.0060 -0.0564
H -1.1751 -2.8288 0.4034
H 2.2953 -0.4864 1.6745
H -0.1198 -0.3822 1.9069
C -1.3386 2.2232 0.1254
F -3.6871 2.2232 0.0153
N 1.3022 -1.9904 -0.2998
C -0.8460 -3.8105 0.0752
H 1.5407 -2.3043 -2.3424
H -1.6812 -4.5049 0.0560
F -2.7463 3.9469 0.8896
H 3.1701 0.6347 0.6131
C -0.1389 0.4531 1.2205

CS/C=N\C(=O)Cc1ccc(C(F)(F)F)cc1, C11H10F3NOS

Rotational constants (GHz): 0.739, 0.268, 0.230

27
C11H10F3NOS
C -1.6079 -0.2482 -0.2046
H 1.6168 2.1548 2.8308
F 1.0227 -4.1326 0.5104
H 0.6847 -0.5806 -2.6704
C -1.2271 -1.3106 0.6024
H -2.4385 0.3795 0.0883
C 0.5290 -1.8597 -0.9588
C -0.4063 2.4294 -1.7034
H -1.7638 -1.5224 1.5163
H -1.0106 1.1118 -3.2466
H 1.3556 -2.4898 -1.2514
N -0.7288 2.8263 -0.3939
H 2.8775 1.0386 2.2926
H 1.2039 0.4656 2.4090
C -0.9175 0.0309 -1.3843
C 1.8345 1.3178 2.1717
O 0.4146 2.9957 -2.3820
C 0.2976 -3.2065 1.1422
H -0.2171 2.8900 1.5701
F -0.7344 -3.8305 1.7214
C 0.1439 -0.7904 -1.7573
C -0.1517 -2.1098 0.2261
F 1.0627 -2.7270 2.1397
S 1.6304 1.8083 0.4467
C -1.2424 1.2583 -2.1945
H -2.2953 1.5179 -2.0865
C 0.0676 2.5835 0.5657